# Calculated heats of reaction (isolated molecules, 298.15 K, machine-learned potential, ±3 kJ/mol)

reaction: type | reaction enthalpy (kJ/mol)
2-difluoromethylthiophene, FC(F)c1cccs1 + chlorine, ClCl = FC(F)c1ccc(Cl)s1 + hydrogen chloride, Cl: chlorination of the aromatic ring | -104
2-difluoromethylthiophene, FC(F)c1cccs1 + nitric acid, O[N+](=O)[O-] = O=[N+]([O-])c1ccsc1C(F)F + water, O: nitration of the aromatic ring with nitric acid | -110
2-carbamoylthiophene, NC(=O)c1cccs1 + chlorine, ClCl = NC(=O)c1cc(Cl)cs1 + hydrogen chloride, Cl: chlorination of the aromatic ring | -114
2-carbamoylthiophene, NC(=O)c1cccs1 + chlorine, ClCl = NC(=O)c1sccc1Cl + hydrogen chloride, Cl: chlorination of the aromatic ring | -118